Calculated bond dissociation enthalpy by substituent (gas phase, 298.15 K, ±0.5 kcal/mol)

substituent: molecule; product; bond dissociation enthalpy (kcal/mol)
H: CSC(C)OC(C)=O; CSC(C)[O] + C[C]=O; 95.2
silyl: CSC(C[SiH3])OC(C)=O; CSC([O])C[SiH3] + C[C]=O; 95.2
phenoxy: CSC(COc1ccccc1)OC(C)=O; CSC([O])COc1ccccc1 + C[C]=O; 95.4
4-fluorophenyl: CSC(Cc1ccc(F)cc1)OC(C)=O; CSC([O])Cc1ccc(F)cc1 + C[C]=O; 95.5
4-aminophenyl: CSC(Cc1ccc(N)cc1)OC(C)=O; CSC([O])Cc1ccc(N)cc1 + C[C]=O; 95.6
isopropyl: CSC(CC(C)C)OC(C)=O; CSC([O])CC(C)C + C[C]=O; 95.9

isopropyl: C#CCCOC(=S)CC(C)C; C#CC[CH]OC(=S)CC(C)C + [H]; 99.1
methylsulfinyl: C#CCCOC(=S)CS(C)=O; C#CC[CH]OC(=S)CS(C)=O + [H]; 99.1
4-methoxyphenyl: C#CCCOC(=S)Cc1ccc(OC)cc1; C#CC[CH]OC(=S)Cc1ccc(OC)cc1 + [H]; 99.1
isopropenyl: C#CCCOC(=S)CC(=C)C; C#CC[CH]OC(=S)CC(=C)C + [H]; 99.2
acetamido: C#CCCOC(=S)CNC(C)=O; C#CC[CH]OC(=S)CNC(C)=O + [H]; 99.3
H: C#CCCOC(C)=S; C#CC[CH]OC(C)=S + [H]; 99.3
4-cyanophenyl: C#CCCOC(=S)Cc1ccc(C#N)cc1; C#CC[CH]OC(=S)Cc1ccc(C#N)cc1 + [H]; 99.4

tert-butyl: Cc1ccc(CC(C#N)C(C)(C)C)cc1; Cc1ccc([CH]C(C#N)C(C)(C)C)cc1 + [H]; 88.9
H: Cc1ccc(CCC#N)cc1; Cc1ccc([CH]CC#N)cc1 + [H]; 89.1
hydroxymethyl: Cc1ccc(CC(C#N)CO)cc1; Cc1ccc([CH]C(C#N)CO)cc1 + [H]; 89.3
4-fluorophenyl: Cc1ccc(CC(C#N)c2ccc(F)cc2)cc1; Cc1ccc([CH]C(C#N)c2ccc(F)cc2)cc1 + [H]; 90.7
2-oxopropyl: CC(=O)CC(C#N)Cc1ccc(C)cc1; CC(=O)CC(C#N)[CH]c1ccc(C)cc1 + [H]; 90.7
hydroxy: Cc1ccc(CC(O)C#N)cc1; Cc1ccc([CH]C(O)C#N)cc1 + [H]; 90.9
amino: Cc1ccc(CC(N)C#N)cc1; Cc1ccc([CH]C(N)C#N)cc1 + [H]; 91.0